**Computed reaction enthalpies from bond strengths (isolated molecules, 298.15 K, bond dissociation enthalpies in kJ/mol, ±2 kJ/mol)**

COc1ccc(CC(C)=O)[nH]1 + methane, C -> acetone, CC(C)=O + COc1ccc(C)[nH]1: ΔH 15 kJ/mol
  broken: C-C in COc1ccc(CC(C)=O)[nH]1 287, C-H in methane, C 438
  formed: C-C in acetone, CC(C)=O 352, C-H in COc1ccc(C)[nH]1 358

NCc1cccnn1 + water, O -> NCc1ccc(O)nn1 + hydrogen, [H][H]: ΔH 33 kJ/mol
  broken: C-H in NCc1cccnn1 455, O-H in water, O 496
  formed: C-O in NCc1ccc(O)nn1 483, H-H in hydrogen, [H][H] 435

NCC(=O)NCC(=O)O + hydrogen, [H][H] -> CC(=O)NCC(=O)O + ammonia, N: ΔH -75 kJ/mol
  broken: C-N in NCC(=O)NCC(=O)O 351, H-H in hydrogen, [H][H] 435
  formed: C-H in CC(=O)NCC(=O)O 412, N-H in ammonia, N 449